**Reaction enthalpies from bond strengths, computed (gas phase, 298.15 K, bond dissociation enthalpies in kJ/mol, machine-learned potential, ±2 kJ/mol)**

CN(C)CNC(=O)C(N)C#N + OO → CN(C)CNC(=O)C(N)O + N#CO
Broken: C-C in CN(C)CNC(=O)C(N)C#N 417, O-O in OO 210
Formed: C-O in CN(C)CNC(=O)C(N)O 362, C-O in N#CO 492
ΔH = 627 - 854 = -227 kJ/mol

CCc1cc(F)n[nH]1 + OO → CC(O)c1cc(F)n[nH]1 + O
Broken: C-H in CCc1cc(F)n[nH]1 366, O-O in OO 210
Formed: C-O in CC(O)c1cc(F)n[nH]1 349, H-O in O 496
ΔH = 576 - 845 = -269 kJ/mol

FC(Cl)C1CC1 + N → NC(F)C1CC1 + Cl
Broken: C-Cl in FC(Cl)C1CC1 352, N-H in N 449
Formed: C-N in NC(F)C1CC1 393, Cl-H in Cl 431
ΔH = 801 - 824 = -23 kJ/mol